**Calculated reaction thermochemistry (gas phase, 298.15 K, ±0.02 eV)**

reaction	type	reaction enthalpy (eV)	ΔG (eV)	log10 K
CSC1CCOC1 + chlorine (ClCl) ⇌ CSC1COC(Cl)C1 + hydrogen chloride (Cl)	chlorination of a saturated carbon	-1.503	-1.485	25.1
CSC1CCOC1 + hydrogen peroxide (OO) ⇌ CS(=O)C1CCOC1 + water (O)	oxidation of the sulfur atom with hydrogen peroxide	-2.288	-2.212	37.4
CSC1CCOC1 + chlorine (ClCl) ⇌ CSC1(Cl)CCOC1 + hydrogen chloride (Cl)	chlorination of a saturated carbon	-1.312	-1.278	21.6
CSC1COC(Br)C1 ⇌ CSC1C=COC1 + hydrogen bromide (Br)	loss of hydrogen bromide	0.682	0.226	-3.8
CSC1COC(Br)C1 + hydrogen chloride (Cl) ⇌ CSC1COC(Cl)C1 + hydrogen bromide (Br)	exchange of bromine for chlorine	0.072	0.063	-1.1
CSC1COC(Br)C1 + chlorine (ClCl) ⇌ CSC1(Cl)COC(Br)C1 + hydrogen chloride (Cl)	chlorination of a saturated carbon	-1.227	-1.179	19.9
CSC1COC(Br)C1 + hydrogen peroxide (OO) ⇌ CS(=O)C1COC(Br)C1 + water (O)	oxidation of the sulfur atom with hydrogen peroxide	-2.296	-2.223	37.6
CSC1COC(Br)C1 + chlorine (ClCl) ⇌ CSC1CC(Br)OC1Cl + hydrogen chloride (Cl)	chlorination of a saturated carbon	-1.350	-1.317	22.3
CSC1COC(Br)C1 + ammonia (N) ⇌ CSC1COC(N)C1 + hydrogen bromide (Br)	exchange of bromine for amino	0.053	0.083	-1.4